# Heats of reaction (calculated, isolated molecules, 298.15 K, machine-learned potential, ±0.8 kcal/mol)

reaction	type	ΔH (kcal/mol)
COC(=O)C=Cc1ccc(N)cc1 + water, O → methanol, CO + Nc1ccc(C=CC(=O)O)cc1	hydrolysis of the C(=O)-O bond	4.9